# Calculated bond dissociation enthalpies (gas phase, 298.15 K, some bonds left out, ±0.5 kcal/mol)

## C=CCN=CCC1CC1

bond: radicals formed | bond dissociation enthalpy (kcal/mol)
C-N: [CH2]C=C (allyl radical) + [N]=CCC1CC1 | 59.8
C-H: C=C[CH]N=CCC1CC1 + [H] (hydrogen atom) | 76.1
C-H: C=CCN=C[CH]C1CC1 + [H] (hydrogen atom) | 84.9
C-C: [CH]=NCC=C + [CH2]C1CC1 | 87.3
C-C: [CH2]C=NCC=C + [CH]1CC1 | 87.4
C-C: [CH]=C (vinyl radical) + [CH2]N=CCC1CC1 | 88.6
C-H: C=CCN=[C]CC1CC1 + [H] (hydrogen atom) | 96.9
C-H: C=CCN=CC[C]1CC1 + [H] (hydrogen atom) | 106.5
C-H: C=[C]CN=CCC1CC1 + [H] (hydrogen atom) | 108.6
C-H: C=CCN=CCC1[CH]C1 + [H] (hydrogen atom) | 108.7
C-H: [CH]=CCN=CCC1CC1 + [H] (hydrogen atom) | 111.5

## C#CC(O)C(O)C=O

C-C: C#C[CH]O + O=C[CH]O | 56.4
C-C: C#CC(O)[CH]O + [CH]=O (formyl radical) | 80.5
C-H: C#CC(O)[C](O)C=O + [H] (hydrogen atom) | 81.9
C-H: C#C[C](O)C(O)C=O + [H] (hydrogen atom) | 83.4
C-O: C#C[CH]C(O)C=O + [OH] (hydroxyl radical) | 83.6
C-O: C#CC(O)[CH]C=O + [OH] (hydroxyl radical) | 90.5
C-H: C#CC(O)C(O)[C]=O + [H] (hydrogen atom) | 93.0
O-H: C#CC([O])C(O)C=O + [H] (hydrogen atom) | 108.7
O-H: C#CC(O)C([O])C=O + [H] (hydrogen atom) | 109.7
C-C: [C]#C + O=CC(O)[CH]O | 117.9
C-H: [C]#CC(O)C(O)C=O + [H] (hydrogen atom) | 133.6

## OCC(CO)CF

C-C: [CH2]O + OC[CH]CF | 88.0
C-C: OC[CH]CO + [CH2]F | 92.6
C-H: O[CH]C(CO)CF + [H] (hydrogen atom) | 95.3
C-O: [OH] (hydroxyl radical) + [CH2]C(CO)CF | 95.9
C-H: OC[C](CO)CF + [H] (hydrogen atom) | 98.7
C-H: OCC([CH]F)CO + [H] (hydrogen atom) | 100.3
O-H: [O]CC(CO)CF + [H] (hydrogen atom) | 105.8
C-F: [CH2]C(CO)CO + [F] (fluorine atom) | 113.2

## O=COc1cscc1S

C-O: [CH]=O (formyl radical) + [O]c1cscc1S | 68.7
S-H: O=COc1cscc1[S] + [H] (hydrogen atom) | 79.4
C-S: O=COc1[c]csc1 + [SH] (sulfanyl radical) | 91.5
C-H: O=[C]Oc1cscc1S + [H] (hydrogen atom) | 99.4
C-O: [O]C=O + Sc1[c]csc1 | 104.8
C-H: O=COc1cs[c]c1S + [H] (hydrogen atom) | 118.8

## CC(=O)OCC(N)=O

C-O: CC([O])=O + [CH2]C(N)=O | 84.4
C-C: [CH2]OC(C)=O + N[C]=O | 85.7
C-H: CC(=O)O[CH]C(N)=O + [H] (hydrogen atom) | 92.8
C-C: [CH3] (methyl radical) + NC(=O)CO[C]=O | 95.0
C-O: C[C]=O (acetyl radical) + NC(=O)C[O] | 97.9
C-H: [CH2]C(=O)OCC(N)=O + [H] (hydrogen atom) | 98.7
C-N: CC(=O)OC[C]=O + [NH2] (amino radical) | 99.9
N-H: CC(=O)OCC([NH])=O + [H] (hydrogen atom) | 113.3

## N=C(CF)CC1CO1

C-C: [CH2]C(=N)CF + [CH]1CO1 | 88.1
C-C: N=[C]CF + [CH2]C1CO1 | 89.0
C-H: N=C([CH]F)CC1CO1 + [H] (hydrogen atom) | 89.9
C-C: N=[C]CC1CO1 + [CH2]F | 90.5
C-H: N=C([CH]C1CO1)CF + [H] (hydrogen atom) | 91.4
N-H: [N]=C(CF)CC1CO1 + [H] (hydrogen atom) | 93.2
C-H: N=C(CF)C[C]1CO1 + [H] (hydrogen atom) | 102.7
C-F: [CH2]C(=N)CC1CO1 + [F] (fluorine atom) | 103.1
C-H: N=C(CF)CC1[CH]O1 + [H] (hydrogen atom) | 104.0